## Conformers (computed, isolated molecules, atoms numbered as in the SMILES, hydrogens last, ±0.4 kJ/mol)

### O=S(=O)(c1ncc[nH]1)[C@H]1C[C@@H]2C[C@@H]2C1

| conformer | shape | relative energy (kJ/mol) |
| --- | --- | --- |
| 1 | O1-S2-C4-N5 171°; O1-S2-C9-C10 -49° | 0.00 |
| 2 | O1-S2-C4-N5 -51°; O1-S2-C9-C10 49° | 0.89 |
| 3 | O1-S2-C4-N5 -173°; O1-S2-C9-C10 -171° | 12.05 |

### O=S(=O)(c1ncc[nH]1)[C@@H]1C[C@@H]2C[C@@H]2C1

| conformer | shape | relative energy (kJ/mol) |
| --- | --- | --- |
| 1 | O1-S2-C4-N5 171°; O1-S2-C9-C10 75° | 0.00 |
| 2 | O1-S2-C4-N5 178°; O1-S2-C9-C10 -56° | 5.11 |
| 3 | O1-S2-C4-N5 169°; O1-S2-C9-C10 68° | 5.74 |

### CC(=O)NC(=O)CC(=O)c1ccc(N)cc1

| conformer | shape | relative energy (kJ/mol) |
| --- | --- | --- |
| 1 | C1-C2-N4-C5 3°; C2-N4-C5-O6 0°; N4-C5-C7-C8 -57°; C5-C7-C8-O9 86°; C7-C8-C10-C11 9° | 0.00 |
| 2 | C1-C2-N4-C5 1°; C2-N4-C5-O6 0°; N4-C5-C7-C8 -59°; C5-C7-C8-O9 89°; C7-C8-C10-C11 -173° | 0.00 |
| 3 | C1-C2-N4-C5 -2°; C2-N4-C5-O6 0°; N4-C5-C7-C8 57°; C5-C7-C8-O9 -90°; C7-C8-C10-C11 -8° | 0.23 |
| 4 | C1-C2-N4-C5 -4°; C2-N4-C5-O6 -1°; N4-C5-C7-C8 18°; C5-C7-C8-O9 -12°; C7-C8-C10-C11 -177°; hydrogen bond N4-H···O9 1.87 Å | 3.16 |
| 5 | C1-C2-N4-C5 174°; C2-N4-C5-O6 -179°; N4-C5-C7-C8 -70°; C5-C7-C8-O9 -9°; C7-C8-C10-C11 179° | 4.93 |

### OB(O)Nc1c[nH]nn1

| conformer | shape | relative energy (kJ/mol) |
| --- | --- | --- |
| 1 | H10-O1-B2-O3 0°; O1-B2-O3-H11 -180°; O1-B2-N4-C5 -180°; B2-N4-C5-C6 180°; hydrogen bond O3-H···N9 1.94 Å | 0.00 |
| 2 | H10-O1-B2-O3 0°; O1-B2-O3-H11 0°; O1-B2-N4-C5 0°; B2-N4-C5-C6 0° | 23.08 |

### O/N=C/c1ncc(C(F)F)c2onnc12

| conformer | shape | relative energy (kJ/mol) |
| --- | --- | --- |
| 1 | H16-O1-N2-C3 -180°; N2-C3-C4-N5 -179°; C6-C7-C8-F9 107° | 0.00 |
| 2 | H16-O1-N2-C3 180°; N2-C3-C4-N5 0°; C6-C7-C8-F9 -19° | 8.48 |

### O=C1CC[C@H](CF)N1

| conformer | shape | relative energy (kJ/mol) |
| --- | --- | --- |
| 1 | C4-C5-C6-F7 -179° | 0.00 |
| 2 | C4-C5-C6-F7 -174° | 1.77 |
| 3 | C4-C5-C6-F7 -54° | 6.51 |